## Calculated reaction enthalpies from bond strengths (isolated molecules, 298.15 K, bond dissociation enthalpies in kJ/mol, ±2 kJ/mol)

CCCC(=O)NCOC + hydrogen fluoride, F → COCF + CCCC(N)=O; broken C-N in CCCC(=O)NCOC 403, F-H in hydrogen fluoride, F 570; formed C-F in COCF 485, N-H in CCCC(N)=O 468; ΔH 973 - 953 = 20 kJ/mol

CCn1ccc(N)n1 + chlorine, ClCl → hydrogen chloride, Cl + CCn1nc(N)cc1Cl; broken H-C in CCn1ccc(N)n1 497, Cl-Cl in chlorine, ClCl 242; formed H-Cl in hydrogen chloride, Cl 431, C-Cl in CCn1nc(N)cc1Cl 422; ΔH 739 - 853 = -114 kJ/mol

FCNCBr + hydrogen chloride, Cl → FCNC(Cl)Br + hydrogen, [H][H]; broken C-H in FCNCBr 401, Cl-H in hydrogen chloride, Cl 431; formed C-Cl in FCNC(Cl)Br 318, H-H in hydrogen, [H][H] 435; ΔH 832 - 753 = 79 kJ/mol

O=C1CC(O)CCN1F + hydrogen, [H][H] → O=C1CC(O)CCN1 + hydrogen fluoride, F; broken N-F in O=C1CC(O)CCN1F 300, H-H in hydrogen, [H][H] 435; formed N-H in O=C1CC(O)CCN1 450, F-H in hydrogen fluoride, F 570; ΔH 735 - 1020 = -285 kJ/mol

COC(=O)CC(=O)O + water, O → COC(=O)O + acetic acid, CC(=O)O; broken C-C in COC(=O)CC(=O)O 367, O-H in water, O 496; formed C-O in COC(=O)O 468, C-H in acetic acid, CC(=O)O 413; ΔH 863 - 881 = -18 kJ/mol